# Calculated bond dissociation enthalpies (gas phase, 298.15 K, from a machine-learned potential, ±0.02 eV)

## C#CC(=C=O)CCO

bond: radicals formed | bond dissociation enthalpy (eV)
- C-C: [C]#C + O=C=[C]CCO | 5.468
- C-H: [C]#CC(=C=O)CCO + hydrogen atom ([H]) | 5.193
- O-H: C#CC(=C=O)CC[O] + hydrogen atom ([H]) | 4.569
- C-H: C#CC(=C=O)C[CH]O + hydrogen atom ([H]) | 4.128
- C-O: C#CC(=C=O)C[CH2] + hydroxyl radical ([OH]) | 4.123
- C-H: C#CC(=C=O)[CH]CO + hydrogen atom ([H]) | 3.970
- C-C: C#C[C]=C=O + [CH2]CO | 3.596
- C-C: C#CC([CH2])=C=O + [CH2]O | 3.380

## C#CC(=C=O)Cc1ccc(OC)cc1

- C-C: [C]#C + COc1ccc(C[C]=C=O)cc1 | 5.515
- C-H: [C]#CC(=C=O)Cc1ccc(OC)cc1 + hydrogen atom ([H]) | 5.238
- C-H: C#CC(=C=O)Cc1c[c]c(OC)cc1 + hydrogen atom ([H]) | 4.909
- C-H: C#CC(=C=O)Cc1[c]cc(OC)cc1 + hydrogen atom ([H]) | 4.894
- C-O: C#CC(=C=O)Cc1cc[c]cc1 + methoxy radical (C[O]) | 4.427
- C-H: C#CC(=C=O)Cc1ccc(O[CH2])cc1 + hydrogen atom ([H]) | 4.259
- C-C: C#CC([CH2])=C=O + COc1cc[c]cc1 | 4.112
- C-H: C#CC(=C=O)[CH]c1ccc(OC)cc1 + hydrogen atom ([H]) | 3.602
- C-C: C#C[C]=C=O + [CH2]c1ccc(OC)cc1 | 3.043
- C-O: C#CC(=C=O)Cc1ccc([O])cc1 + methyl radical ([CH3]) | 2.821

## C#CCC(=C=O)C#N

- C-H: [C]#CCC(=C=O)C#N + hydrogen atom ([H]) | 5.803
- C-C: C#CC[C]=C=O + [C]#N | 5.209
- C-C: [C]#C + [CH2]C(=C=O)C#N | 4.940
- C-H: C#C[CH]C(=C=O)C#N + hydrogen atom ([H]) | 3.529
- C-C: C#C[CH2] + N#C[C]=C=O | 3.258

## C#CCC(=C=O)C=O

- C-H: [C]#CCC(=C=O)C=O + hydrogen atom ([H]) | 5.791
- C-C: [C]#C + [CH2]C(=C=O)C=O | 4.966
- C-C: C#CC[C]=C=O + formyl radical ([CH]=O) | 3.974
- C-H: C#CCC([C]=O)=C=O + hydrogen atom ([H]) | 3.867
- C-C: C#C[CH2] + O=C=[C]C=O | 3.661
- C-H: C#C[CH]C(=C=O)C=O + hydrogen atom ([H]) | 3.603

## C#CCC(=C=O)CC(C)(C)C

- C-H: [C]#CCC(=C=O)CC(C)(C)C + hydrogen atom ([H]) | 5.769
- C-C: [C]#C + [CH2]C(=C=O)CC(C)(C)C | 4.848
- C-H: C#CCC(=C=O)CC([CH2])(C)C + hydrogen atom ([H]) | 4.435
- C-C: C#CC[C]=C=O + [CH2]C(C)(C)C | 3.985
- C-H: C#CCC(=C=O)[CH]C(C)(C)C + hydrogen atom ([H]) | 3.899
- C-C: C#CCC(=C=O)C[C](C)C + methyl radical ([CH3]) | 3.754
- C-H: C#C[CH]C(=C=O)CC(C)(C)C + hydrogen atom ([H]) | 3.413
- C-C: C#CCC([CH2])=C=O + tert-butyl radical (C[C](C)C) | 3.301
- C-C: C#C[CH2] + CC(C)(C)C[C]=C=O | 3.276

## C#CCC(=C=O)CN

- C-H: [C]#CCC(=C=O)CN + hydrogen atom ([H]) | 5.772
- C-C: [C]#C + [CH2]C(=C=O)CN | 4.887
- N-H: C#CCC(=C=O)C[NH] + hydrogen atom ([H]) | 4.364
- C-C: C#CC[C]=C=O + [CH2]N | 3.692
- C-H: C#C[CH]C(=C=O)CN + hydrogen atom ([H]) | 3.412
- C-C: C#C[CH2] + NC[C]=C=O | 3.378
- C-H: C#CCC(=C=O)[CH]N + hydrogen atom ([H]) | 3.307
- C-N: C#CCC([CH2])=C=O + amino radical ([NH2]) | 3.289

## C#CCC(=C=O)Cc1ccncc1

- C-H: [C]#CCC(=C=O)Cc1ccncc1 + hydrogen atom ([H]) | 5.777
- C-C: [C]#C + [CH2]C(=C=O)Cc1ccncc1 | 4.922
- C-H: C#CCC(=C=O)Cc1[c]cncc1 + hydrogen atom ([H]) | 4.916
- C-H: C#CCC(=C=O)Cc1c[c]ncc1 + hydrogen atom ([H]) | 4.651
- C-C: C#CCC([CH2])=C=O + [c]1ccncc1 | 4.014
- C-H: C#CCC(=C=O)[CH]c1ccncc1 + hydrogen atom ([H]) | 3.559
- C-C: C#CC[C]=C=O + [CH2]c1ccncc1 | 3.507
- C-H: C#C[CH]C(=C=O)Cc1ccncc1 + hydrogen atom ([H]) | 3.477
- C-C: C#C[CH2] + O=C=[C]Cc1ccncc1 | 3.434

## C#CCC(C)=C=O

- C-H: [C]#CCC(C)=C=O + hydrogen atom ([H]) | 5.775
- C-C: [C]#C + [CH2]C(C)=C=O | 4.867
- C-C: C#CC[C]=C=O + methyl radical ([CH3]) | 3.979
- C-H: C#CCC([CH2])=C=O + hydrogen atom ([H]) | 3.942
- C-H: C#C[CH]C(C)=C=O + hydrogen atom ([H]) | 3.448
- C-C: C#C[CH2] + C[C]=C=O | 3.334